# Bond strengths (computed, gas phase, 298.15 K, some bonds left out, machine-learned potential, ±0.02 eV)

## C#CCC1CC1CN

{"bond": "C-C", "radicals_formed": "[C]#C + [CH2]C1CC1CN", "bond_dissociation_enthalpy_ev": 5.303}
{"bond": "C-C", "radicals_formed": "C#C[CH2] + NCC1[CH]C1", "bond_dissociation_enthalpy_ev": 3.815}
{"bond": "C-C", "radicals_formed": "C#CCC1[CH]C1 + [CH2]N", "bond_dissociation_enthalpy_ev": 3.991}
{"bond": "C-N", "radicals_formed": "C#CCC1CC1[CH2] + amino radical, [NH2]", "bond_dissociation_enthalpy_ev": 3.608}
{"bond": "C-H", "radicals_formed": "[C]#CCC1CC1CN + hydrogen atom, [H]", "bond_dissociation_enthalpy_ev": 5.780}
{"bond": "C-H", "radicals_formed": "C#C[CH]C1CC1CN + hydrogen atom, [H]", "bond_dissociation_enthalpy_ev": 3.749}
{"bond": "C-H", "radicals_formed": "C#CC[C]1CC1CN + hydrogen atom, [H]", "bond_dissociation_enthalpy_ev": 4.654}
{"bond": "C-H", "radicals_formed": "C#CCC1[CH]C1CN + hydrogen atom, [H]", "bond_dissociation_enthalpy_ev": 4.720}
{"bond": "C-H", "radicals_formed": "C#CCC1C[C]1CN + hydrogen atom, [H]", "bond_dissociation_enthalpy_ev": 4.622}
{"bond": "C-H", "radicals_formed": "C#CCC1CC1[CH]N + hydrogen atom, [H]", "bond_dissociation_enthalpy_ev": 3.991}
{"bond": "N-H", "radicals_formed": "C#CCC1CC1C[NH] + hydrogen atom, [H]", "bond_dissociation_enthalpy_ev": 4.334}

## COc1cc(C(F)(F)F)c(C(C)(C)F)cc1CCc1ccccc1

{"bond": "C-O", "radicals_formed": "methyl radical, [CH3] + CC(C)(F)c1cc(CCc2ccccc2)c([O])cc1C(F)(F)F", "bond_dissociation_enthalpy_ev": 2.806}
{"bond": "C-O", "radicals_formed": "methoxy radical, C[O] + CC(C)(F)c1cc(CCc2ccccc2)[c]cc1C(F)(F)F", "bond_dissociation_enthalpy_ev": 4.472}
{"bond": "C-C", "radicals_formed": "COc1c[c]c(C(C)(C)F)cc1CCc1ccccc1 + F[C](F)F", "bond_dissociation_enthalpy_ev": 4.528}
{"bond": "C-F", "radicals_formed": "COc1cc([C](F)F)c(C(C)(C)F)cc1CCc1ccccc1 + fluorine atom, [F]", "bond_dissociation_enthalpy_ev": 5.188}
{"bond": "C-C", "radicals_formed": "COc1cc(C(F)(F)F)[c]cc1CCc1ccccc1 + C[C](C)F", "bond_dissociation_enthalpy_ev": 4.270}
{"bond": "C-C", "radicals_formed": "COc1cc(C(F)(F)F)c([C](C)F)cc1CCc1ccccc1 + methyl radical, [CH3]", "bond_dissociation_enthalpy_ev": 3.414}
{"bond": "C-F", "radicals_formed": "COc1cc(C(F)(F)F)c([C](C)C)cc1CCc1ccccc1 + fluorine atom, [F]", "bond_dissociation_enthalpy_ev": 4.563}
{"bond": "C-C", "radicals_formed": "COc1[c]cc(C(C)(C)F)c(C(F)(F)F)c1 + [CH2]Cc1ccccc1", "bond_dissociation_enthalpy_ev": 4.620}
{"bond": "C-C", "radicals_formed": "[CH2]c1cc(C(C)(C)F)c(C(F)(F)F)cc1OC + benzyl radical, [CH2]c1ccccc1", "bond_dissociation_enthalpy_ev": 2.928}
{"bond": "C-C", "radicals_formed": "[CH2]Cc1cc(C(C)(C)F)c(C(F)(F)F)cc1OC + phenyl radical, [c]1ccccc1", "bond_dissociation_enthalpy_ev": 4.579}
{"bond": "C-H", "radicals_formed": "[CH2]Oc1cc(C(F)(F)F)c(C(C)(C)F)cc1CCc1ccccc1 + hydrogen atom, [H]", "bond_dissociation_enthalpy_ev": 4.256}
{"bond": "C-H", "radicals_formed": "COc1[c]c(C(F)(F)F)c(C(C)(C)F)cc1CCc1ccccc1 + hydrogen atom, [H]", "bond_dissociation_enthalpy_ev": 4.883}
{"bond": "C-H", "radicals_formed": "[CH2]C(C)(F)c1cc(CCc2ccccc2)c(OC)cc1C(F)(F)F + hydrogen atom, [H]", "bond_dissociation_enthalpy_ev": 4.461}
{"bond": "C-H", "radicals_formed": "COc1cc(C(F)(F)F)c(C(C)(C)F)[c]c1CCc1ccccc1 + hydrogen atom, [H]", "bond_dissociation_enthalpy_ev": 4.821}
{"bond": "C-H", "radicals_formed": "COc1cc(C(F)(F)F)c(C(C)(C)F)cc1[CH]Cc1ccccc1 + hydrogen atom, [H]", "bond_dissociation_enthalpy_ev": 3.871}
{"bond": "C-H", "radicals_formed": "COc1cc(C(F)(F)F)c(C(C)(C)F)cc1C[CH]c1ccccc1 + hydrogen atom, [H]", "bond_dissociation_enthalpy_ev": 3.880}
{"bond": "C-H", "radicals_formed": "COc1cc(C(F)(F)F)c(C(C)(C)F)cc1CCc1[c]cccc1 + hydrogen atom, [H]", "bond_dissociation_enthalpy_ev": 4.869}
{"bond": "C-H", "radicals_formed": "COc1cc(C(F)(F)F)c(C(C)(C)F)cc1CCc1c[c]ccc1 + hydrogen atom, [H]", "bond_dissociation_enthalpy_ev": 4.876}
{"bond": "C-H", "radicals_formed": "COc1cc(C(F)(F)F)c(C(C)(C)F)cc1CCc1cc[c]cc1 + hydrogen atom, [H]", "bond_dissociation_enthalpy_ev": 4.896}

## N#CCC(=O)OCc1ccccc1

{"bond": "C-C", "radicals_formed": "[C]#N + [CH2]C(=O)OCc1ccccc1", "bond_dissociation_enthalpy_ev": 4.911}
{"bond": "C-C", "radicals_formed": "[CH2]C#N + O=[C]OCc1ccccc1", "bond_dissociation_enthalpy_ev": 3.589}
{"bond": "C-O", "radicals_formed": "N#CC[C]=O + [O]Cc1ccccc1", "bond_dissociation_enthalpy_ev": 4.387}
{"bond": "C-O", "radicals_formed": "N#CCC([O])=O + benzyl radical, [CH2]c1ccccc1", "bond_dissociation_enthalpy_ev": 3.433}
{"bond": "C-C", "radicals_formed": "[CH2]OC(=O)CC#N + phenyl radical, [c]1ccccc1", "bond_dissociation_enthalpy_ev": 4.464}
{"bond": "C-H", "radicals_formed": "N#C[CH]C(=O)OCc1ccccc1 + hydrogen atom, [H]", "bond_dissociation_enthalpy_ev": 3.940}
{"bond": "C-H", "radicals_formed": "N#CCC(=O)O[CH]c1ccccc1 + hydrogen atom, [H]", "bond_dissociation_enthalpy_ev": 4.061}
{"bond": "C-H", "radicals_formed": "N#CCC(=O)OCc1[c]cccc1 + hydrogen atom, [H]", "bond_dissociation_enthalpy_ev": 4.897}
{"bond": "C-H", "radicals_formed": "N#CCC(=O)OCc1c[c]ccc1 + hydrogen atom, [H]", "bond_dissociation_enthalpy_ev": 4.895}
{"bond": "C-H", "radicals_formed": "N#CCC(=O)OCc1cc[c]cc1 + hydrogen atom, [H]", "bond_dissociation_enthalpy_ev": 4.896}

## CC(=O)CCC(=NO)[Si](C)(C)C

{"bond": "C-C", "radicals_formed": "methyl radical, [CH3] + C[Si](C)(C)C(CC[C]=O)=NO", "bond_dissociation_enthalpy_ev": 3.707}
{"bond": "C-C", "radicals_formed": "acetyl radical, C[C]=O + [CH2]CC(=NO)[Si](C)(C)C", "bond_dissociation_enthalpy_ev": 3.704}
{"bond": "C-C", "radicals_formed": "[CH2]C(C)=O + [CH2]C(=NO)[Si](C)(C)C", "bond_dissociation_enthalpy_ev": 3.129}
{"bond": "N-O", "radicals_formed": "CC(=O)CCC(=[N])[Si](C)(C)C + hydroxyl radical, [OH]", "bond_dissociation_enthalpy_ev": 2.532}
{"bond": "C-Si", "radicals_formed": "CC(=O)CC[C]=NO + C[Si](C)C", "bond_dissociation_enthalpy_ev": 4.181}
{"bond": "C-Si", "radicals_formed": "CC(=O)CCC(=NO)[Si](C)C + methyl radical, [CH3]", "bond_dissociation_enthalpy_ev": 3.998}
{"bond": "C-H", "radicals_formed": "[CH2]C(=O)CCC(=NO)[Si](C)(C)C + hydrogen atom, [H]", "bond_dissociation_enthalpy_ev": 4.182}
{"bond": "C-H", "radicals_formed": "CC(=O)[CH]CC(=NO)[Si](C)(C)C + hydrogen atom, [H]", "bond_dissociation_enthalpy_ev": 3.976}
{"bond": "C-H", "radicals_formed": "CC(=O)C[CH]C(=NO)[Si](C)(C)C + hydrogen atom, [H]", "bond_dissociation_enthalpy_ev": 3.810}
{"bond": "O-H", "radicals_formed": "CC(=O)CCC(=N[O])[Si](C)(C)C + hydrogen atom, [H]", "bond_dissociation_enthalpy_ev": 3.554}
{"bond": "C-H", "radicals_formed": "[CH2][Si](C)(C)C(CCC(C)=O)=NO + hydrogen atom, [H]", "bond_dissociation_enthalpy_ev": 4.388}